Bond strengths, computed (isolated molecules, 298.15 K, machine-learned potential, ±3 kJ/mol):

**OCn1ncc2c(OCCc3cncnc3)c3cnccc3nc21**

bond: radicals formed; bond dissociation enthalpy (kJ/mol)
C-O: [OH] (hydroxyl radical) + [CH2]n1ncc2c(OCCc3cncnc3)c3cnccc3nc21; 381
C-N: [CH2]O + C1=N[N]c2nc3ccncc3c(OCCc3cncnc3)c21; 367
C-O: OCn1ncc2[c]c3cnccc3nc21 + [O]CCc1cncnc1; 440
C-O: [O]c1c2cnccc2nc2c1cnn2CO + [CH2]Cc1cncnc1; 265
C-C: [CH2]Oc1c2cnccc2nc2c1cnn2CO + [CH2]c1cncnc1; 326
C-C: [CH2]COc1c2cnccc2nc2c1cnn2CO + [c]1cncnc1; 440
O-H: [O]Cn1ncc2c(OCCc3cncnc3)c3cnccc3nc21 + [H] (hydrogen atom); 450
C-H: O[CH]n1ncc2c(OCCc3cncnc3)c3cnccc3nc21 + [H] (hydrogen atom); 389
C-H: OCn1n[c]c2c(OCCc3cncnc3)c3cnccc3nc21 + [H] (hydrogen atom); 481
C-H: OCn1ncc2c(O[CH]Cc3cncnc3)c3cnccc3nc21 + [H] (hydrogen atom); 410
C-H: OCn1ncc2c(OC[CH]c3cncnc3)c3cnccc3nc21 + [H] (hydrogen atom); 384
C-H: OCn1ncc2c(OCCc3[c]ncnc3)c3cnccc3nc21 + [H] (hydrogen atom); 446
C-H: OCn1ncc2c(OCCc3cn[c]nc3)c3cnccc3nc21 + [H] (hydrogen atom); 457
C-H: OCn1ncc2c(OCCc3cncnc3)c3[c]nccc3nc21 + [H] (hydrogen atom); 443
C-H: OCn1ncc2c(OCCc3cncnc3)c3cn[c]cc3nc21 + [H] (hydrogen atom); 457
C-H: OCn1ncc2c(OCCc3cncnc3)c3cnc[c]c3nc21 + [H] (hydrogen atom); 482

**N=Cc1ccc(N)cc1**

C-C: [CH]=N + Nc1cc[c]cc1; 447
C-N: N=Cc1cc[c]cc1 + [NH2] (amino radical); 440
N-H: [N]=Cc1ccc(N)cc1 + [H] (hydrogen atom); 382
C-H: N=[C]c1ccc(N)cc1 + [H] (hydrogen atom); 404
C-H: N=Cc1[c]cc(N)cc1 + [H] (hydrogen atom); 472
C-H: N=Cc1c[c]c(N)cc1 + [H] (hydrogen atom); 475
N-H: [NH]c1ccc(C=N)cc1 + [H] (hydrogen atom); 380